# Conformers, calculated (isolated molecules, atoms numbered as in the SMILES, hydrogens last, ±0.004 eV)

## C[C@H]1O[C@@H]1N(C)C

| conformer | shape | energy above the lowest (eV) |
| --- | --- | --- |
| 1 | O3-C4-N5-C6 77° | 0.000 |
| 2 | O3-C4-N5-C6 -162° | 0.046 |
| 3 | O3-C4-N5-C6 -177° | 0.074 |

## C[C@H]1O[C@H]1Oc1ccccc1

| conformer | shape | energy above the lowest (eV) |
| --- | --- | --- |
| 1 | O3-C4-O5-C6 -84°; C4-O5-C6-C7 -161° | 0.000 |
| 2 | O3-C4-O5-C6 164°; C4-O5-C6-C7 168° | 0.077 |
| 3 | O3-C4-O5-C6 175°; C4-O5-C6-C7 -103° | 0.187 |

## C[C@H]1O[C@@H]1Oc1ccccc1

| conformer | shape | energy above the lowest (eV) |
| --- | --- | --- |
| 1 | O3-C4-O5-C6 85°; C4-O5-C6-C7 161° | 0.000 |
| 2 | O3-C4-O5-C6 -164°; C4-O5-C6-C7 12° | 0.086 |
| 3 | O3-C4-O5-C6 -161°; C4-O5-C6-C7 118° | 0.198 |

## C[C@H]1O[C@H]1S(C)(=O)=O

| conformer | shape | energy above the lowest (eV) |
| --- | --- | --- |
| 1 | O3-C4-S5-C6 -68° | 0.000 |
| 2 | O3-C4-S5-C6 -16° | 0.056 |
| 3 | O3-C4-S5-C6 145° | 0.099 |

## C[C@H]1O[C@@H]1S(C)(=O)=O

| conformer | shape | energy above the lowest (eV) |
| --- | --- | --- |
| 1 | O3-C4-S5-C6 61° | 0.000 |
| 2 | O3-C4-S5-C6 -162° | 0.141 |

## C[C@H]1O[C@H]1[S@@](C)=O

| conformer | shape | energy above the lowest (eV) |
| --- | --- | --- |
| 1 | O3-C4-S5-C6 -61° | 0.000 |
| 2 | O3-C4-S5-C6 156° | 0.028 |